# Tautomers (calculated, isolated molecules, 298.15 K, from a machine-learned potential, ±0.3 kcal/mol)

tautomer A	tautomer B	ΔH (A to B) (kcal/mol)	ΔG (A to B) (kcal/mol)	B at equilibrium (%)
Oc1coc(Br)n1	O=C1COC(Br)=N1	-6.7	-6.7	>99